# Isomers of C6H12FNO3S (calculated, isolated molecules, 298.15 K, ±0.9 kJ/mol)

isomer	enthalpy above the lowest of these (kJ/mol)
CN[C@H]1[C@H](F)[C@@H]1S(=O)(=O)COC	4.3
CN[C@H]1[C@@H](F)[C@@H]1S(=O)(=O)COC	0.6
CN[C@H]1[C@H](F)[C@H]1S(=O)(=O)COC	0.0
CN[C@H]1[C@@H](F)[C@H]1S(=O)(=O)COC	16.0